# Acidities (computed, isolated molecules, 298.15 K, machine-learned potential, ±2 kJ/mol)

## COCC(O)(C#N)S(C)(=O)=O

| ion formed | atom | deprotonation enthalpy (kJ/mol) |
| --- | --- | --- |
| COCC([O-])(C#N)S(C)(=O)=O | O | 1385.4 |
| [CH2-]S(=O)(=O)C(O)(C#N)COC | C | 1457.8 |

## N#CCNC(=O)NCC(F)(F)F

| ion formed | atom | deprotonation enthalpy (kJ/mol) |
| --- | --- | --- |
| N#CC[N-]C(=O)NCC(F)(F)F | N | 1412.4 |
| N#CCNC(=O)[N-]CC(F)(F)F | N | 1416.9 |
| N#C[CH-]NC(=O)NCC(F)(F)F | C | 1459.6 |

## CC(=O)COCBr

| ion formed | atom | deprotonation enthalpy (kJ/mol) |
| --- | --- | --- |
| CC(=O)[CH-]OCBr | C | 1479.8 |
| [CH2-]C(=O)COCBr | C | 1482.5 |